## Geometry and vibrations, computed (isolated molecules, Å, at the energy minimum)

### C/N=C(/CC(=O)O)C(C)(C)C, C8H15NO2

Harmonic vibrations (cm^-1): 32, 65, 91, 173, 190, 214, 229, 243, 265, 268, 302, 314, 337, 387, 398, 417, 478, 530, 627, 658, 661, 762, 854, 894, 934, 952, 956, 966, 1000, 1046, 1048, 1070, 1097, 1120, 1183, 1236, 1256, 1257, 1280, 1304, 1367, 1403, 1408, 1434, 1436, 1446, 1488, 1491, 1494, 1504, 1510, 1518, 1532, 1535, 1557, 1715, 1819, 3034, 3041, 3045, 3046, 3063, 3071, 3100, 3108, 3108, 3116, 3123, 3126, 3134, 3136, 3164
Zero-point energy: 593.1 kJ/mol
Entropy at 298.15 K (vibrations below 60 cm^-1 counted as 60): 454.8 J/(mol K)
Rotational constants (GHz): 1.640, 0.734, 0.575

26
C/N=C(/CC(=O)O)C(C)(C)C C8H15NO2
H -2.2784 0.7755 -0.0182
H 0.9104 2.7310 -0.7007
H 1.7206 -0.6752 -2.2908
H 0.5873 -1.9394 -2.7512
C 0.1011 -0.5412 0.1373
H 0.8491 1.5513 1.8785
H -0.8963 1.3180 2.0282
H -1.1839 -0.8123 1.8205
C 0.9880 1.6515 -0.8298
H -0.2651 2.7392 1.2125
H 1.9786 1.3467 -0.4902
O -0.4819 -3.0682 2.8207
C -0.1515 -2.6428 1.7443
O 0.2624 -3.4245 0.7597
H 0.4341 -2.8257 -0.0208
C -1.4886 1.2003 -0.6385
H -1.6761 2.2701 -0.7373
C -0.1072 1.6728 1.3695
H 0.9117 1.4463 -1.8918
C 0.6974 -1.0283 -2.1688
H -1.5577 0.7505 -1.6272
H 0.4888 -0.7009 2.2387
C -0.1120 0.9772 0.0018
N 0.4415 -1.3607 -0.7794
C -0.1907 -1.1317 1.5023
H 0.0183 -0.2794 -2.5694

### C/N=C(\CC(=O)O)C(C)(C)C, C8H15NO2

Harmonic vibrations (cm^-1): 15, 41, 59, 96, 138, 196, 218, 239, 268, 288, 304, 322, 345, 363, 388, 412, 483, 519, 558, 585, 652, 678, 791, 868, 894, 940, 949, 959, 965, 1030, 1043, 1059, 1092, 1134, 1157, 1169, 1229, 1246, 1267, 1297, 1342, 1397, 1402, 1404, 1427, 1430, 1463, 1483, 1488, 1491, 1500, 1507, 1514, 1524, 1526, 1713, 1819, 3013, 3029, 3031, 3040, 3068, 3085, 3100, 3104, 3110, 3117, 3121, 3125, 3133, 3137, 3769
Zero-point energy: 590.2 kJ/mol
Entropy at 298.15 K (vibrations below 60 cm^-1 counted as 60): 468.4 J/(mol K)
Rotational constants (GHz): 1.477, 0.827, 0.673

26
C/N=C(\CC(=O)O)C(C)(C)C C8H15NO2
N -0.0489 -1.4719 0.9455
C -0.4433 -1.5134 2.3450
C 0.1372 -0.3464 0.3848
C 0.5314 -0.2991 -1.0846
H 0.3831 0.9164 2.1186
C -0.0074 0.9797 1.1018
H -0.3816 1.6534 -1.4833
C 0.4744 -1.6916 -1.7000
H -2.4460 2.9023 1.7808
H 2.2560 0.2636 -2.2547
H -0.1635 0.6354 -2.8994
O -1.5077 2.6796 1.7323
H -1.4108 -1.0320 2.4952
H 0.2913 -1.0275 2.9928
H -1.4578 0.2769 -1.7469
C 1.9615 0.2407 -1.2050
C -0.4295 0.6240 -1.8420
H -0.5273 -2.5511 2.6531
H -0.5291 -2.1066 -1.6288
H 0.7589 -1.6325 -2.7516
C -1.4407 1.4361 1.2117
H 0.5500 1.7735 0.6091
H 2.0563 1.2549 -0.8161
O -2.4168 0.8099 0.8990
H 1.1491 -2.3741 -1.1885
H 2.6615 -0.4003 -0.6688

### C/N=C(\CC(=O)O)C(C)=O, C6H9NO3

Harmonic vibrations (cm^-1): 32, 51, 56, 111, 124, 141, 217, 244, 334, 345, 422, 453, 503, 531, 592, 601, 654, 674, 814, 888, 928, 978, 1040, 1048, 1099, 1133, 1163, 1168, 1225, 1292, 1350, 1400, 1416, 1433, 1458, 1467, 1473, 1486, 1516, 1704, 1751, 1817, 3024, 3063, 3074, 3101, 3125, 3130, 3137, 3172, 3768
Zero-point energy: 393.1 kJ/mol
Entropy at 298.15 K (vibrations below 60 cm^-1 counted as 60): 439.2 J/(mol K)
Rotational constants (GHz): 1.937, 0.956, 0.740

19
C/N=C(\CC(=O)O)C(C)=O C6H9NO3
H -0.7110 -2.9904 0.9802
C -0.8374 -1.5452 -0.5855
O -1.0318 -1.6289 -1.7810
H 1.7792 1.0678 1.1150
H 0.4447 0.0975 -2.0726
H 1.7389 0.5532 -0.9775
C -1.4761 -2.4708 0.4070
H 1.6273 0.1608 2.6349
H -2.0627 -1.8965 1.1212
O -0.7954 2.2089 -0.2187
H 0.4096 1.3557 2.1960
C 0.0748 -0.4659 -0.0534
O 0.6561 2.6955 -1.8547
H -2.1041 -3.1772 -0.1259
C 1.0770 0.5897 1.8014
N 0.2573 -0.4437 1.2057
C 0.0741 1.8611 -0.9721
H 0.2238 3.5521 -1.7461
C 0.6559 0.4763 -1.0738

### C/N=C(/CC(=O)O)[C@H]1CO1, C6H9NO3

Harmonic vibrations (cm^-1): 34, 64, 72, 103, 170, 229, 236, 274, 324, 392, 494, 522, 592, 639, 682, 801, 877, 893, 907, 927, 942, 1000, 1080, 1098, 1113, 1146, 1167, 1178, 1229, 1240, 1285, 1297, 1380, 1412, 1436, 1442, 1498, 1521, 1526, 1530, 1724, 1827, 3031, 3060, 3102, 3115, 3115, 3146, 3162, 3215, 3246
Zero-point energy: 397.7 kJ/mol
Entropy at 298.15 K (vibrations below 60 cm^-1 counted as 60): 422.9 J/(mol K)
Rotational constants (GHz): 1.865, 0.960, 0.671

19
C/N=C(/CC(=O)O)[C@H]1CO1 C6H9NO3
N 0.0245 -0.8143 1.0552
H -1.5623 -1.4507 1.0298
H -1.7679 1.3778 -0.0402
H -1.2938 0.6068 -1.5065
H 0.8746 0.4558 -2.3864
H 1.2539 -2.0515 2.1793
O -3.5442 -0.4525 -0.9903
C 1.4437 1.0266 -1.6629
H 2.1140 -1.1734 0.9109
H 1.5858 -0.3335 2.3801
C -0.0871 0.1134 0.1888
O -2.4686 -1.5079 0.6371
H 1.8255 1.1529 0.4954
H 2.4745 1.2347 -1.9158
C -1.4177 0.4233 -0.4407
C -2.5718 -0.5658 -0.2934
C 1.0589 0.9651 -0.2454
O 0.7379 2.0972 -1.0501
C 1.3201 -1.1038 1.6549

### C/N=C(\CC(=O)O)[C@H]1CO1, C6H9NO3

Harmonic vibrations (cm^-1): 22, 46, 82, 93, 140, 209, 227, 331, 361, 395, 458, 532, 565, 588, 674, 696, 830, 857, 893, 920, 933, 1011, 1052, 1100, 1119, 1154, 1155, 1162, 1176, 1203, 1264, 1276, 1338, 1402, 1421, 1440, 1477, 1498, 1517, 1536, 1723, 1814, 3020, 3071, 3093, 3118, 3121, 3131, 3179, 3217, 3762
Zero-point energy: 397.2 kJ/mol
Entropy at 298.15 K (vibrations below 60 cm^-1 counted as 60): 424.5 J/(mol K)
Rotational constants (GHz): 1.766, 1.069, 0.794

19
C/N=C(\CC(=O)O)[C@H]1CO1 C6H9NO3
N -1.4944 -0.7806 -0.4710
H 0.1053 -1.9666 -2.0055
H 2.1996 -0.8081 -2.7703
C 0.6274 -1.3153 -1.3176
H -2.7978 0.7627 -0.0387
C -2.4110 -0.1347 0.4453
H -1.9806 0.1521 1.4082
O 1.9176 -1.7727 -0.8973
H 2.1172 0.3088 -1.3115
O 0.3075 1.9924 2.0792
H 0.0273 -0.4044 1.8457
H 1.5002 -0.3390 0.8999
C -0.2410 -0.7070 -0.2753
C 0.3779 1.4471 0.8492
C 1.8467 -0.6378 -1.7623
O 0.4054 2.1072 -0.1557
H 0.3002 2.9500 1.9513
C 0.4466 -0.0551 0.9054
H -3.2541 -0.7989 0.6209